**Enthalpies of homolysis (calculated, isolated molecules, 298.15 K, machine-learned potential, ±1.9 kJ/mol)**

**Nc1cnc(Br)nc1**

| bond | radicals formed | enthalpy of homolysis (kJ/mol) |
| --- | --- | --- |
| C-H | Nc1[c]nc(Br)nc1 + [H] (hydrogen atom) | 446 |
| C-N | [NH2] (amino radical) + Brc1nc[c]cn1 | 443 |
| N-H | [NH]c1cnc(Br)nc1 + [H] (hydrogen atom) | 386 |
| C-Br | Nc1cn[c]nc1 + [Br] (bromine atom) | 329 |

**Nc1cnc(F)nc1**

| bond | radicals formed | enthalpy of homolysis (kJ/mol) |
| --- | --- | --- |
| C-F | Nc1cn[c]nc1 + [F] (fluorine atom) | 541 |
| C-H | Nc1[c]nc(F)nc1 + [H] (hydrogen atom) | 449 |
| C-N | [NH2] (amino radical) + Fc1nc[c]cn1 | 442 |
| N-H | [NH]c1cnc(F)nc1 + [H] (hydrogen atom) | 385 |

**Nc1cnc(N)nc1**

| bond | radicals formed | enthalpy of homolysis (kJ/mol) |
| --- | --- | --- |
| C-N | Nc1cn[c]nc1 + [NH2] (amino radical) | 458 |
| C-H | Nc1[c]nc(N)nc1 + [H] (hydrogen atom) | 443 |
| C-N | [NH2] (amino radical) + Nc1nc[c]cn1 | 433 |
| N-H | [NH]c1ncc(N)cn1 + [H] (hydrogen atom) | 408 |
| N-H | [NH]c1cnc(N)nc1 + [H] (hydrogen atom) | 365 |

**Nc1cnc(S)nc1**

| bond | radicals formed | enthalpy of homolysis (kJ/mol) |
| --- | --- | --- |
| C-H | Nc1[c]nc(S)nc1 + [H] (hydrogen atom) | 444 |
| C-N | [NH2] (amino radical) + Sc1nc[c]cn1 | 439 |
| N-H | [NH]c1cnc(S)nc1 + [H] (hydrogen atom) | 376 |
| S-H | Nc1cnc([S])nc1 + [H] (hydrogen atom) | 365 |
| C-S | Nc1cn[c]nc1 + [SH] (sulfanyl radical) | 365 |

**Nc1cnc([N+](=O)[O-])nc1**

| bond | radicals formed | enthalpy of homolysis (kJ/mol) |
| --- | --- | --- |
| C-N | [NH2] (amino radical) + O=[N+]([O-])c1nc[c]cn1 | 452 |
| C-H | Nc1[c]nc([N+](=O)[O-])nc1 + [H] (hydrogen atom) | 449 |
| N-H | [NH]c1cnc([N+](=O)[O-])nc1 + [H] (hydrogen atom) | 397 |
| C-N | Nc1cn[c]nc1 + O=[N+][O-] | 276 |